Computed isomers of C16H15ClO3S (isolated molecules, 298.15 K, ±4 kJ/mol):

isomer: enthalpy above the lowest of these (kJ/mol)
- COC(=O)c1ccccc1Sc1cc(OC)c(C)cc1Cl: 0.4
- Cc1cc(S(C)(=O)=O)ccc1C(=O)Cc1ccccc1Cl: 0.0